Geometry (calculated, isolated molecules, Å, at the energy minimum):

29
C10H17FSi
Si 1.650 -1.952 0.665
C -2.289 0.929 -1.517
C -0.461 -0.457 -0.526
C -2.330 4.594 -0.393
H -1.143 2.203 -0.162
F -3.413 5.050 0.356
C -1.978 2.179 -0.852
H 3.964 -2.717 0.210
H -2.105 5.374 -1.121
H 0.986 -4.226 1.398
H -1.968 -1.097 -1.929
H 3.349 -1.743 -1.128
H -1.484 4.476 0.283
C 0.167 -1.645 -0.417
C 2.096 -0.373 1.557
H 1.283 -0.030 2.198
H 2.971 -0.532 2.190
H 0.396 -3.007 2.526
H -0.240 -2.465 -1.010
H 2.337 0.428 0.857
C 3.082 -2.509 -0.399
C -1.619 -0.235 -1.371
H -3.141 0.948 -2.186
H -3.519 3.315 -1.730
C 1.243 -3.293 1.901
H -0.091 0.386 0.046
H 2.093 -3.491 2.555
C -2.672 3.308 -1.053
H 2.834 -3.419 -0.947
SMILES: C[Si](C)(C)/C=C/C=C\C=C\CF

30
C10H18OSi
H -1.382 -3.395 1.865
H -1.724 -4.648 0.669
H -2.764 -2.381 -1.230
H 1.566 4.586 1.088
H -0.158 0.184 0.012
H -1.708 -1.042 -1.671
H -1.322 4.364 0.026
C 1.784 1.911 0.918
H -0.795 5.561 1.211
H 1.038 -4.311 -1.550
Si -0.486 -2.761 -0.357
C 0.764 -0.293 0.327
O -0.121 5.930 -0.640
C 0.146 -3.743 -1.816
H -0.241 2.292 0.188
H -0.110 -4.507 1.363
H 0.403 -3.088 -2.649
H -0.607 -4.452 -2.165
H 0.238 5.450 -1.389
H 2.661 2.422 1.297
C -1.962 -1.735 -0.868
H 2.742 0.061 1.108
H -2.356 -1.157 -0.032
C 0.660 2.759 0.572
H 1.809 -2.069 0.581
C 0.675 4.093 0.714
C 1.830 0.566 0.810
C 0.864 -1.635 0.253
C -0.474 4.973 0.352
C -0.971 -3.936 1.012
SMILES: C[Si](C)(C)/C=C/C=C\C=C\CO